Conformers, calculated (gas phase, atoms numbered as in the SMILES, hydrogens last, ±0.1 kcal/mol)

NS(=O)(=O)[C@@]1(F)CCCO[C@@H]1/C(=C(\Cl)N1CCOC1)C(F)F

conformer	shape	relative energy (kcal/mol)
1	H23-N1-S2-O3 175°; N1-S2-C5-F6 50°; O10-C11-C12-C13 120°; C12-C13-N15-C16 -159°; C11-C12-C20-F21 104°; S2 on C5 equatorial; F6 on C5 axial; C12 on C11 equatorial	0.00
2	H23-N1-S2-O3 15°; N1-S2-C5-F6 176°; O10-C11-C12-C13 129°; C12-C13-N15-C16 -35°; C11-C12-C20-F21 140°; S2 on C5 equatorial; F6 on C5 axial; C12 on C11 equatorial	1.44
3	H23-N1-S2-O3 127°; N1-S2-C5-F6 -64°; O10-C11-C12-C13 124°; C12-C13-N15-C16 -50°; C11-C12-C20-F21 139°; S2 on C5 equatorial; F6 on C5 axial; C12 on C11 equatorial	1.63
4	H23-N1-S2-O3 -120°; N1-S2-C5-F6 172°; O10-C11-C12-C13 -55°; C12-C13-N15-C16 -154°; C11-C12-C20-F21 78°; S2 on C5 equatorial; F6 on C5 axial; C12 on C11 equatorial	2.78

NS(=O)(=O)[C@@]1(F)CCCO[C@H]1/C(=C(/Cl)N1CCOC1)C(F)F

conformer	shape	relative energy (kcal/mol)
1	H23-N1-S2-O3 131°; N1-S2-C5-F6 44°; O10-C11-C12-C13 -144°; C12-C13-N15-C16 130°; C11-C12-C20-F21 -118°; S2 on C5 axial; F6 on C5 equatorial; C12 on C11 equatorial	0.00
2	H23-N1-S2-O3 -9°; N1-S2-C5-F6 53°; O10-C11-C12-C13 -139°; C12-C13-N15-C16 145°; C11-C12-C20-F21 125°	2.03
3	H23-N1-S2-O3 -140°; N1-S2-C5-F6 54°; O10-C11-C12-C13 -140°; C12-C13-N15-C16 132°; C11-C12-C20-F21 125°	2.64
4	H23-N1-S2-O3 -9°; N1-S2-C5-F6 53°; O10-C11-C12-C13 -143°; C12-C13-N15-C16 -111°; C11-C12-C20-F21 124°	3.19
5	H23-N1-S2-O3 -6°; N1-S2-C5-F6 60°; O10-C11-C12-C13 -144°; C12-C13-N15-C16 125°; C11-C12-C20-F21 35°; S2 on C5 axial; F6 on C5 equatorial; C12 on C11 equatorial	3.93